**Geometry (calculated, isolated molecules, Å, at the energy minimum)**

24
C6H13O3PS
H -1.6021 -2.4598 0.1346
H 2.3298 -2.5774 -0.3983
C -2.2002 -0.4239 0.7333
O 1.2408 1.7539 1.2046
H -2.3715 1.4959 -0.3049
H -1.8707 -0.6444 1.7499
C -1.6410 0.9400 0.2792
H 2.7895 -0.8500 -0.2989
H 1.3031 0.8523 1.5714
H 3.1305 -1.9574 1.0559
H -3.2878 -0.4507 0.7310
C -0.4092 0.6071 -0.6029
H -1.3699 1.5612 1.1300
P 1.0312 1.6531 -0.3582
O 0.5150 3.1220 -0.6718
H 1.0788 3.5328 -1.3330
O 2.1863 1.2438 -1.1600
H -2.0904 -1.3959 -1.1939
C 2.4350 -1.7151 0.2558
S 0.8505 -1.3554 1.0492
H -0.6695 0.7446 -1.6563
H 0.3580 -1.3354 -1.2723
C -1.5792 -1.4349 -0.2289
C -0.1570 -0.9062 -0.4152

Structure: CS[C@H]1CCC[C@H]1P(=O)(O)O

24
C6H13O3PS
P -0.6900 1.5569 -1.5157
C -0.1994 -0.2944 0.4672
C -2.2577 -1.5724 1.7839
H 1.1090 -0.2871 2.1983
H -3.0918 -2.2669 1.7267
C 1.7808 0.6518 -0.5227
H -1.5436 -1.9344 2.5199
H -2.2914 0.1427 -1.3624
C 1.0320 -0.8159 1.2487
C 0.3500 0.2382 -0.8737
O -2.0099 0.8299 -1.9901
H -0.6620 0.5324 1.0095
O -0.8319 2.6818 -0.5922
H 1.7602 1.5834 0.0466
H 0.1542 2.8952 -2.9202
C 2.2455 -0.5073 0.3585
H 2.3986 0.8006 -1.4060
H 3.1386 -0.2737 0.9349
H 2.4733 -1.3674 -0.2728
S -1.4997 -1.5122 0.1520
H 0.3817 -0.5717 -1.6097
H 0.9409 -1.8787 1.4672
H -2.6249 -0.5895 2.0703
O -0.0625 1.9587 -2.9183

Structure: CS[C@H]1CCC[C@@H]1P(=O)(O)O

27
C8H15NO2S
H -1.7274 3.2376 1.8130
H -2.7259 -1.2367 0.2093
H 2.7247 -2.9307 0.7826
C -2.5210 -0.3103 -0.3214
O -0.3956 -1.8670 0.6998
H 1.1045 -1.7958 -2.1986
H 1.9533 -1.5161 1.5161
H 1.2559 -3.1101 -1.0180
C -1.3601 3.2294 0.7869
S -1.1962 -0.6516 -1.5001
C 1.1629 -2.0297 -1.1341
C -0.1381 -1.6097 -0.4550
C -2.1531 0.7955 0.6477
C -2.0397 2.1525 -0.0157
O -2.4768 2.3552 -1.1266
H -1.5136 4.1972 0.3205
H -0.2914 3.0117 0.8289
N 2.3468 -1.3979 -0.5824
C 2.2982 0.0506 -0.6591
H 2.0475 0.3596 -1.6730
H -3.3819 -0.0286 -0.9224
C 2.6779 -1.8432 0.7615
H -1.2264 0.5579 1.1722
H 3.2784 0.4505 -0.4054
H 3.6588 -1.4486 1.0236
H 1.5613 0.4948 0.0277
H -2.9230 0.8835 1.4218

Structure: CC(=O)CCSC(=O)CN(C)C

25
C5H13N3O3S
C 1.1296 0.5963 0.4314
H -1.9349 3.1766 -1.6228
H -0.3369 3.2385 -2.4174
C 1.1467 -1.4164 1.9439
H 1.6889 -1.5536 2.8787
H 1.7058 -1.9313 1.1610
C -0.2341 -2.0437 2.0683
O 1.3271 1.7959 0.2877
N -0.9441 -1.9920 0.7907
H 1.3617 0.6503 2.3946
H -0.0978 -3.0902 2.3424
H -1.6492 -2.7128 0.7416
O -1.8489 0.4679 -0.8919
C 0.5906 0.3615 -1.8861
H -0.7794 -1.5559 2.8821
S -1.0886 1.0620 -1.9621
H -0.4359 2.9023 -0.6583
O -1.5317 0.9170 -3.3206
H -1.4245 -1.1083 0.6595
N 0.9047 -0.2480 -0.6357
N 1.1227 0.0080 1.6611
H 0.3730 -1.0892 -0.4221
C -0.9206 2.7835 -1.6221
H 1.2885 1.1611 -2.1216
H 0.5874 -0.3794 -2.6823

Structure: CS(=O)(=O)CNC(=O)NCCN

25
C8H12N2O2S
O -0.4795 -2.1672 -0.9339
C -1.3459 1.6442 -0.0403
H -2.4251 1.7362 0.0677
H -0.9720 -3.5074 -2.4323
H -1.5219 -0.4873 -0.2313
C -0.5363 -3.4948 -1.4298
H -1.1726 -4.0549 -0.7521
H 1.9471 2.7261 3.1957
C 0.3383 -1.3316 -1.7108
C 0.0770 0.1188 -1.2881
C 0.9829 2.4050 2.8339
H -0.0488 1.9894 4.7336
H 2.2616 -1.1972 -2.2858
C 0.6289 2.3343 1.4588
S -1.4298 1.5827 2.7658
O 0.8495 1.0025 -1.6247
N -1.0533 0.3302 -0.5845
C -0.6552 1.9043 1.2648
H 0.0566 -1.4075 -2.7685
H -1.0104 2.3757 -0.7719
H 1.2869 2.5728 0.6367
C -0.0384 2.0247 3.6577
H 0.4568 -3.9378 -1.4631
N 1.7243 -1.7159 -1.6035
H 2.0793 -1.4452 -0.6941

Structure: CO[C@H](N)C(=O)NCc1cccs1

23
C6H10ClN3O2S
H -1.2973 -2.1872 0.3216
N 1.9425 1.9635 1.8161
H -2.0009 -0.3587 -1.8426
H -1.6735 -2.0856 -1.9883
O -0.2338 1.4982 2.8082
C 0.1372 0.2214 0.5896
H 2.4981 2.0684 0.9797
H -1.5513 -0.3823 1.7938
H 2.3259 1.3216 2.4936
O -0.0747 2.7995 0.6854
H -0.1185 1.2447 -1.2728
H 0.7849 -0.5381 1.0330
N 1.4838 -2.9172 -0.8745
H -1.9748 0.6522 0.4385
C -1.3496 -0.1898 0.7446
C 0.4503 0.4007 -0.8877
N -1.7255 -1.3460 -0.0445
C -1.4062 -1.1828 -1.4434
S 0.3599 1.7383 1.5341
Cl 2.1714 0.7997 -1.1997
C 0.8992 -1.9975 -1.2614
C 0.0831 -0.8551 -1.6826
H 0.2698 -0.6680 -2.7405

Structure: N#C[C@H]1CNC[C@H](S(N)(=O)=O)[C@H]1Cl